## Conformers, calculated (gas phase, atoms numbered as in the SMILES, hydrogens last, machine-learned potential, ±0.4 kJ/mol)

### O/C=C\OCC1CC1

{"conformer": "1", "shape": "H9-O1-C2-C3 0°; C2-C3-O4-C5 -133°; C3-O4-C5-C6 71°; O4-C5-C6-C7 79°", "relative_energy_kj_per_mol": 0.00}
{"conformer": "2", "shape": "H9-O1-C2-C3 0°; C2-C3-O4-C5 -147°; C3-O4-C5-C6 -175°; O4-C5-C6-C7 -84°", "relative_energy_kj_per_mol": 0.07}
{"conformer": "3", "shape": "H9-O1-C2-C3 0°; C2-C3-O4-C5 -141°; C3-O4-C5-C6 -68°; O4-C5-C6-C7 164°", "relative_energy_kj_per_mol": 2.22}
{"conformer": "4", "shape": "H9-O1-C2-C3 0°; C2-C3-O4-C5 175°; C3-O4-C5-C6 -179°; O4-C5-C6-C7 -35°", "relative_energy_kj_per_mol": 5.02}
{"conformer": "5", "shape": "H9-O1-C2-C3 -1°; C2-C3-O4-C5 -180°; C3-O4-C5-C6 90°; O4-C5-C6-C7 43°", "relative_energy_kj_per_mol": 6.13}

18
O/C=C\OCC1CC1 conformer 1, 0.00 kJ/mol
O 1.333 1.790 2.108
C 0.011 1.552 2.309
C -0.594 0.424 1.938
O 0.156 -0.583 1.379
C -0.431 -1.133 0.200
C -0.375 -0.192 -0.963
C 0.919 -0.058 -1.709
C -0.242 -0.772 -2.343
H 1.686 1.011 1.663
H -0.509 2.348 2.815
H -1.647 0.239 2.101
H 0.141 -2.033 -0.018
H -1.463 -1.424 0.420
H -0.975 0.702 -0.866
H 1.749 -0.659 -1.368
H 1.187 0.915 -2.090
H -0.183 -1.847 -2.429
H -0.763 -0.281 -3.149

18
O/C=C\OCC1CC1 conformer 2, 0.07 kJ/mol
O 0.276 -3.287 -1.143
C -0.835 -2.653 -1.606
C -1.030 -1.341 -1.491
O -0.045 -0.573 -0.921
C -0.548 0.536 -0.182
C 0.599 1.360 0.293
C 1.295 0.967 1.562
C 0.412 2.182 1.536
H 0.834 -2.611 -0.743
H -1.542 -3.301 -2.095
H -1.909 -0.841 -1.872
H -1.212 1.121 -0.827
H -1.132 0.174 0.670
H 1.210 1.787 -0.489
H 2.362 1.117 1.622
H 0.926 0.091 2.074
H -0.543 2.119 2.038
H 0.879 3.153 1.572

18
O/C=C\OCC1CC1 conformer 3, 2.22 kJ/mol
O -3.194 -2.007 0.375
C -1.996 -1.943 1.013
C -1.106 -0.973 0.811
O -1.438 0.048 -0.050
C -0.369 0.503 -0.875
C 0.720 1.201 -0.116
C 2.041 1.387 -0.809
C 1.929 0.436 0.347
H -3.235 -1.240 -0.207
H -1.831 -2.741 1.718
H -0.167 -0.917 1.339
H 0.050 -0.339 -1.437
H -0.838 1.188 -1.580
H 0.383 2.013 0.513
H 2.562 2.319 -0.657
H 2.147 0.962 -1.796
H 2.381 0.721 1.285
H 1.964 -0.620 0.125

18
O/C=C\OCC1CC1 conformer 4, 5.02 kJ/mol
O 0.016 -2.939 1.328
C 0.146 -2.989 -0.027
C 0.152 -1.907 -0.804
O 0.012 -0.674 -0.220
C 0.147 0.411 -1.125
C -0.006 1.704 -0.379
C -0.961 1.814 0.771
C 0.526 1.849 1.014
H -0.059 -2.011 1.574
H 0.240 -3.984 -0.425
H 0.251 -1.957 -1.877
H -0.619 0.328 -1.903
H 1.131 0.363 -1.603
H 0.078 2.571 -1.021
H -1.515 2.733 0.882
H -1.485 0.917 1.063
H 0.973 0.977 1.465
H 0.974 2.793 1.287

### CC[C@@H]1O[C@@H]1CCl

{"conformer": "1", "shape": "C1-C2-C3-O4 163°; O4-C5-C6-Cl7 -162°", "relative_energy_kj_per_mol": 0.00}
{"conformer": "2", "shape": "C1-C2-C3-O4 -74°; O4-C5-C6-Cl7 -158°", "relative_energy_kj_per_mol": 0.47}
{"conformer": "3", "shape": "C1-C2-C3-O4 -74°; O4-C5-C6-Cl7 81°", "relative_energy_kj_per_mol": 4.31}
{"conformer": "4", "shape": "C1-C2-C3-O4 160°; O4-C5-C6-Cl7 81°", "relative_energy_kj_per_mol": 4.87}

16
CC[C@@H]1O[C@@H]1CCl conformer 1, 0.00 kJ/mol
C -0.689 0.785 1.720
C -0.703 1.046 0.218
C 0.643 0.778 -0.387
O 0.721 0.615 -1.812
C 1.048 -0.499 -0.976
C 0.126 -1.672 -1.093
Cl 0.332 -2.738 0.326
H -0.470 -0.261 1.929
H 0.070 1.393 2.214
H -1.652 1.028 2.165
H -0.965 2.086 0.018
H -1.460 0.435 -0.271
H 1.447 1.389 0.012
H 2.102 -0.754 -0.961
H 0.360 -2.266 -1.971
H -0.912 -1.366 -1.131

16
CC[C@@H]1O[C@@H]1CCl conformer 2, 0.47 kJ/mol
C 0.618 1.737 1.428
C 0.788 0.637 0.388
C -0.435 0.524 -0.471
O -1.596 -0.087 0.122
C -0.980 -0.725 -1.000
C -0.368 -2.062 -0.722
Cl 0.861 -2.421 -1.967
H 1.503 1.824 2.056
H -0.237 1.525 2.068
H 0.450 2.701 0.949
H 1.640 0.852 -0.259
H 0.990 -0.313 0.881
H -0.680 1.423 -1.030
H -1.560 -0.677 -1.916
H 0.119 -2.088 0.246
H -1.112 -2.851 -0.774

16
CC[C@@H]1O[C@@H]1CCl conformer 3, 4.31 kJ/mol
C -2.223 -0.760 0.147
C -0.844 -0.374 0.670
C -0.277 0.767 -0.122
O 0.198 0.471 -1.442
C 1.136 0.940 -0.475
C 2.202 -0.018 -0.055
Cl 3.519 -0.041 -1.262
H -2.652 -1.571 0.731
H -2.158 -1.080 -0.891
H -2.906 0.088 0.196
H -0.909 -0.069 1.716
H -0.177 -1.233 0.622
H -0.871 1.677 -0.083
H 1.491 1.949 -0.661
H 2.647 0.286 0.890
H 1.826 -1.031 0.019

16
CC[C@@H]1O[C@@H]1CCl conformer 4, 4.87 kJ/mol
C -1.801 0.169 0.952
C -1.030 0.779 -0.212
C 0.415 0.982 0.140
O 1.353 1.121 -0.931
C 1.471 -0.015 -0.075
C 1.203 -1.350 -0.687
Cl 2.642 -1.924 -1.578
H -2.859 0.078 0.715
H -1.711 0.785 1.847
H -1.423 -0.825 1.193
H -1.110 0.155 -1.100
H -1.455 1.749 -0.474
H 0.586 1.682 0.954
H 2.339 0.014 0.575
H 0.994 -2.092 0.080
H 0.387 -1.310 -1.399

### CC[C@@H]1O[C@H]1CCl

{"conformer": "1", "shape": "C1-C2-C3-O4 -75°; O4-C5-C6-Cl7 163°", "relative_energy_kj_per_mol": 0.00}
{"conformer": "2", "shape": "C1-C2-C3-O4 162°; O4-C5-C6-Cl7 162°", "relative_energy_kj_per_mol": 0.28}
{"conformer": "3", "shape": "C1-C2-C3-O4 49°; O4-C5-C6-Cl7 162°", "relative_energy_kj_per_mol": 2.17}
{"conformer": "4", "shape": "C1-C2-C3-O4 -76°; O4-C5-C6-Cl7 -80°", "relative_energy_kj_per_mol": 2.77}
{"conformer": "5", "shape": "C1-C2-C3-O4 162°; O4-C5-C6-Cl7 -81°", "relative_energy_kj_per_mol": 3.63}

16
CC[C@@H]1O[C@H]1CCl conformer 1, 0.00 kJ/mol
C -1.085 0.568 2.179
C -1.133 -0.101 0.811
C 0.208 -0.086 0.144
O 0.622 1.180 -0.402
C 0.364 0.094 -1.294
C 1.574 -0.419 -2.008
Cl 1.232 -2.040 -2.674
H -0.754 1.601 2.084
H -0.392 0.050 2.842
H -2.066 0.566 2.650
H -1.462 -1.138 0.905
H -1.846 0.410 0.164
H 1.009 -0.603 0.668
H -0.530 0.205 -1.899
H 2.413 -0.506 -1.326
H 1.845 0.220 -2.844

16
CC[C@@H]1O[C@H]1CCl conformer 2, 0.28 kJ/mol
C 1.793 -1.245 0.223
C 1.505 0.250 0.275
C 0.216 0.575 -0.417
O -0.385 1.843 -0.111
C -1.045 0.647 0.311
C -2.348 0.384 -0.374
Cl -2.793 -1.333 -0.167
H 1.857 -1.597 -0.806
H 1.002 -1.808 0.718
H 2.735 -1.478 0.715
H 1.437 0.597 1.307
H 2.312 0.811 -0.198
H 0.161 0.316 -1.472
H -1.030 0.475 1.382
H -2.267 0.584 -1.438
H -3.152 0.978 0.051

16
CC[C@@H]1O[C@H]1CCl conformer 3, 2.17 kJ/mol
C 1.652 1.009 -0.898
C 0.467 0.270 -1.500
C -0.627 -0.066 -0.525
O -1.089 0.994 0.330
C -0.444 -0.137 0.921
C -1.343 -0.990 1.759
Cl -0.590 -2.590 2.005
H 2.210 0.372 -0.213
H 1.320 1.892 -0.355
H 2.335 1.329 -1.681
H 0.022 0.869 -2.297
H 0.795 -0.664 -1.961
H -1.441 -0.658 -0.934
H 0.533 0.069 1.342
H -2.297 -1.141 1.264
H -1.504 -0.557 2.742

16
CC[C@@H]1O[C@H]1CCl conformer 4, 2.77 kJ/mol
C -2.391 0.578 0.499
C -0.938 0.505 0.950
C -0.026 0.199 -0.199
O -0.016 -1.162 -0.650
C 1.168 -0.634 -0.055
C 2.330 -0.455 -0.972
Cl 3.184 -2.003 -1.227
H -3.053 0.792 1.336
H -2.527 1.362 -0.246
H -2.697 -0.368 0.054
H -0.814 -0.271 1.706
H -0.632 1.453 1.400
H -0.038 0.917 -1.016
H 1.397 -1.044 0.923
H 1.996 -0.108 -1.945
H 3.056 0.239 -0.556

### CS(=O)(=O)C[C@@](N)(C#N)C1CC1

{"conformer": "1", "shape": "C1-S2-C5-C6 -87°; S2-C5-C6-N7 -67°; C5-C6-N7-H18 63°; C5-C6-C10-C11 -158°; hydrogen bond N7-H···O3 2.12 Å", "relative_energy_kj_per_mol": 0.00}
{"conformer": "2", "shape": "C1-S2-C5-C6 -83°; S2-C5-C6-N7 -66°; C5-C6-N7-H18 53°; C5-C6-C10-C11 75°; hydrogen bond N7-H···O3 2.06 Å", "relative_energy_kj_per_mol": 3.78}
{"conformer": "3", "shape": "C1-S2-C5-C6 91°; S2-C5-C6-N7 -47°; C5-C6-N7-H18 76°; C5-C6-C10-C11 -154°; hydrogen bond N7-H···O3 2.28 Å", "relative_energy_kj_per_mol": 8.27}
{"conformer": "4", "shape": "C1-S2-C5-C6 159°; S2-C5-C6-N7 -71°; C5-C6-N7-H18 -176°; C5-C6-C10-C11 -157°; hydrogen bond N7-H···O4 2.14 Å", "relative_energy_kj_per_mol": 12.32}
{"conformer": "5", "shape": "C1-S2-C5-C6 89°; S2-C5-C6-N7 72°; C5-C6-N7-H18 -64°; C5-C6-C10-C11 -149°; hydrogen bond N7-H···O3 2.17 Å", "relative_energy_kj_per_mol": 12.98}

### C=C[C@@H]1CCC[C@@H](C)C1

{"conformer": "1", "shape": "C1-C2-C3-C4 -119°; C2 on C3 axial; C8 on C7 equatorial", "relative_energy_kj_per_mol": 0.00}
{"conformer": "2", "shape": "C1-C2-C3-C4 -118°; C2 on C3 equatorial; C8 on C7 axial", "relative_energy_kj_per_mol": 0.02}
{"conformer": "3", "shape": "C1-C2-C3-C4 134°; C2 on C3 axial; C8 on C7 equatorial", "relative_energy_kj_per_mol": 0.18}
{"conformer": "4", "shape": "C1-C2-C3-C4 -10°; C2 on C3 axial; C8 on C7 equatorial", "relative_energy_kj_per_mol": 0.29}
{"conformer": "5", "shape": "C1-C2-C3-C4 -121°", "relative_energy_kj_per_mol": 18.58}

### CC[C@@H](Nc1cc2ccccc2cc1C(N)=O)c1ccsc1

{"conformer": "1", "shape": "C1-C2-C3-N4 -61°; C2-C3-N4-C5 -157°; C3-N4-C5-C6 -15°; C13-C14-C15-N16 -27°; C14-C15-N16-H36 -21°; hydrogen bond N4-H···O17 1.89 Å", "relative_energy_kj_per_mol": 0.00}
{"conformer": "2", "shape": "C1-C2-C3-N4 -64°; C2-C3-N4-C5 -177°; C3-N4-C5-C6 15°; C13-C14-C15-N16 29°; C14-C15-N16-H36 20°; hydrogen bond N4-H···O17 1.90 Å", "relative_energy_kj_per_mol": 1.96}
{"conformer": "3", "shape": "C1-C2-C3-N4 170°; C2-C3-N4-C5 -84°; C3-N4-C5-C6 10°; C13-C14-C15-N16 29°; C14-C15-N16-H36 21°; hydrogen bond N4-H···O17 1.92 Å", "relative_energy_kj_per_mol": 6.76}
{"conformer": "4", "shape": "C1-C2-C3-N4 171°; C2-C3-N4-C5 -68°; C3-N4-C5-C6 -14°; C13-C14-C15-N16 -27°; C14-C15-N16-H36 -174°; hydrogen bond N4-H···O17 1.89 Å", "relative_energy_kj_per_mol": 7.36}
{"conformer": "5", "shape": "C1-C2-C3-N4 52°; C2-C3-N4-C5 58°; C3-N4-C5-C6 24°; C13-C14-C15-N16 28°; C14-C15-N16-H36 20°; hydrogen bond N4-H···O17 1.89 Å", "relative_energy_kj_per_mol": 8.03}